Heats of reaction, computed (isolated molecules, 298.15 K, ±0.02 eV):

reaction	type	reaction enthalpy (eV)	Gibbs energy of reaction (eV)
O=C(O)CS + chlorine, ClCl ⇌ O=C(O)C(S)Cl + hydrogen chloride, Cl	chlorination of a saturated carbon	-1.062	-1.023
O=C(O)CS + methane, C ⇌ acetic acid, CC(=O)O + methanethiol, CS	exchange of groups with methane	0.016	-0.076
O=C(O)CS + methanol, CO ⇌ COC(=O)CS + water, O	esterification with methanol	-0.226	-0.163
O=C(O)CS + methane, C ⇌ CCS + formic acid, O=CO	exchange of groups with methane	0.299	0.233